Acidities, computed (gas phase, 298.15 K, ±2 kJ/mol)

C#Cc1ccoc1Br

ion formed: atom, deprotonation enthalpy (kJ/mol)
- [C-]#Cc1ccoc1Br: C, 1543.2

C=Cc1cc(C(=O)O)cc(Br)n1

- C=Cc1cc(C(=O)[O-])cc(Br)n1: O, 1372.8

COC(=O)c1cnc(C(=O)O)nc1

- COC(=O)c1cnc(C(=O)[O-])nc1: O, 1403.0

C=Cc1cccc2cc(C#N)[nH]c12

- C=Cc1cccc2cc(C#N)[n-]c12: N, 1382.2

NCc1ccc2cc(C(F)(F)F)oc2c1

- [NH-]Cc1ccc2cc(C(F)(F)F)oc2c1: N, 1603.9

Brc1nc2ccc(C3CC3)cc2[nH]1

- Brc1nc2ccc(C3CC3)cc2[n-]1: N, 1388.4

C=CCSC[N+](=O)[O-]

- C=CCS[CH-][N+](=O)[O-]: C, 1444.7

C=C(O)C1CC1

- C=C([O-])C1CC1: O, 1475.1